**Calculated conformers (isolated molecules, atoms numbered as in the SMILES, hydrogens last, ±0.1 kcal/mol)**

CC[C@@H]1CCC[C@@H](O[C@H]2CSCC[C@H]2[Si](C)(C)C)NC1

{"conformer": "1", "shape": "C1-C2-C3-C4 -58°; C6-C7-O8-C9 -178°; C7-O8-C9-C10 50°; C13-C14-Si15-C16 -79°; O8 on C9 axial; Si15 on C14 equatorial", "delta_e_kcal_per_mol": 0.00}
{"conformer": "2", "shape": "C1-C2-C3-C4 -60°; C6-C7-O8-C9 -155°; C7-O8-C9-C10 77°; C13-C14-Si15-C16 -68°; O8 on C9 axial; Si15 on C14 equatorial", "delta_e_kcal_per_mol": 1.07}
{"conformer": "3", "shape": "C1-C2-C3-C4 -163°; C6-C7-O8-C9 -158°; C7-O8-C9-C10 75°; C13-C14-Si15-C16 51°; O8 on C9 axial; Si15 on C14 equatorial", "delta_e_kcal_per_mol": 1.30}
{"conformer": "4", "shape": "C1-C2-C3-C4 -160°; C6-C7-O8-C9 -153°; C7-O8-C9-C10 78°; C13-C14-Si15-C16 173°; O8 on C9 axial; Si15 on C14 equatorial", "delta_e_kcal_per_mol": 1.33}
{"conformer": "5", "shape": "C1-C2-C3-C4 62°; C6-C7-O8-C9 -109°; C7-O8-C9-C10 69°; C13-C14-Si15-C16 47°; O8 on C9 axial; Si15 on C14 equatorial", "delta_e_kcal_per_mol": 1.56}

CC[C@@H]1CCC[C@H](O[C@@H]2CSCC[C@H]2[Si](C)(C)C)NC1

{"conformer": "1", "shape": "C1-C2-C3-C4 -163°; C6-C7-O8-C9 168°; C7-O8-C9-C10 -84°; C13-C14-Si15-C16 84°; O8 on C9 axial; Si15 on C14 axial", "delta_e_kcal_per_mol": 0.00}
{"conformer": "2", "shape": "C1-C2-C3-C4 70°; C6-C7-O8-C9 -180°; C7-O8-C9-C10 -52°; C13-C14-Si15-C16 -58°; O8 on C9 axial; Si15 on C14 axial", "delta_e_kcal_per_mol": 0.15}
{"conformer": "3", "shape": "C1-C2-C3-C4 73°; C6-C7-O8-C9 166°; C7-O8-C9-C10 -78°; C13-C14-Si15-C16 -70°; O8 on C9 axial; Si15 on C14 axial", "delta_e_kcal_per_mol": 1.97}
{"conformer": "4", "shape": "C1-C2-C3-C4 -176°; C6-C7-O8-C9 104°; C7-O8-C9-C10 -69°; C13-C14-Si15-C16 -35°; O8 on C9 equatorial; Si15 on C14 equatorial", "delta_e_kcal_per_mol": 2.90}
{"conformer": "5", "shape": "C1-C2-C3-C4 -71°; C6-C7-O8-C9 -42°; C7-O8-C9-C10 -71°; C13-C14-Si15-C16 -37°; O8 on C9 equatorial; Si15 on C14 equatorial", "delta_e_kcal_per_mol": 2.99}

O=C(/C=C\O)CS

{"conformer": "1", "shape": "O1-C2-C3-C4 -1°; C3-C4-O5-H10 0°; O1-C2-C6-S7 -102°; C2-C6-S7-H13 61°; hydrogen bond O5-H···O1 1.70 Å", "delta_e_kcal_per_mol": 0.00}
{"conformer": "2", "shape": "O1-C2-C3-C4 0°; C3-C4-O5-H10 0°; O1-C2-C6-S7 99°; C2-C6-S7-H13 68°; hydrogen bond O5-H···O1 1.69 Å", "delta_e_kcal_per_mol": 0.98}
{"conformer": "3", "shape": "O1-C2-C3-C4 0°; C3-C4-O5-H10 0°; O1-C2-C6-S7 -125°; C2-C6-S7-H13 -172°; hydrogen bond O5-H···O1 1.69 Å", "delta_e_kcal_per_mol": 1.91}
{"conformer": "4", "shape": "O1-C2-C3-C4 -165°; C3-C4-O5-H10 19°; O1-C2-C6-S7 100°; C2-C6-S7-H13 -41°", "delta_e_kcal_per_mol": 7.91}

CN(CCN)C(=O)C[S@@](C)=O

{"conformer": "1", "shape": "C1-N2-C3-C4 94°; N2-C3-C4-N5 -54°; C3-C4-N5-H19 -165°; C1-N2-C6-O7 -178°; N2-C6-C8-S9 -92°; hydrogen bond N5-H···O11 2.24 Å", "delta_e_kcal_per_mol": 0.00}
{"conformer": "2", "shape": "C1-N2-C3-C4 -62°; N2-C3-C4-N5 -165°; C3-C4-N5-H19 -168°; C1-N2-C6-O7 1°; N2-C6-C8-S9 -88°", "delta_e_kcal_per_mol": 1.29}
{"conformer": "3", "shape": "C1-N2-C3-C4 51°; N2-C3-C4-N5 54°; C3-C4-N5-H19 -179°; C1-N2-C6-O7 0°; N2-C6-C8-S9 94°; hydrogen bond N5-H···O11 2.11 Å", "delta_e_kcal_per_mol": 2.29}
{"conformer": "4", "shape": "C1-N2-C3-C4 -107°; N2-C3-C4-N5 57°; C3-C4-N5-H19 -74°; C1-N2-C6-O7 -174°; N2-C6-C8-S9 -86°", "delta_e_kcal_per_mol": 2.93}
{"conformer": "5", "shape": "C1-N2-C3-C4 -95°; N2-C3-C4-N5 -179°; C3-C4-N5-H19 -173°; C1-N2-C6-O7 180°; N2-C6-C8-S9 -82°", "delta_e_kcal_per_mol": 3.22}